Reaction thermochemistry, calculated (isolated molecules, 298.15 K, machine-learned potential, ±0.6 kcal/mol)

{"reaction": "CC=NC(C)=O + [H][H] ⇌ CCNC(C)=O", "type": "hydrogenation of the C=N bond", "heat_of_reaction_kcal_per_mol": -31.7}
{"reaction": "CC=NC(C)=O + ClCl ⇌ CC(=O)N=CCCl + Cl", "type": "chlorination of a saturated carbon", "heat_of_reaction_kcal_per_mol": -25.0}
{"reaction": "CC=NC(C)=O + C ⇌ C=NC(C)=O + CC", "type": "exchange of groups with methane", "heat_of_reaction_kcal_per_mol": 9.6}
{"reaction": "CC=NC(C)=O + ClCl ⇌ CC=NC(=O)CCl + Cl", "type": "chlorination of a saturated carbon", "heat_of_reaction_kcal_per_mol": -24.3}
{"reaction": "CCC(=O)N=CN + ClCl ⇌ CC(Cl)C(=O)N=CN + Cl", "type": "chlorination of a saturated carbon", "heat_of_reaction_kcal_per_mol": -27.5}
{"reaction": "CCC(=O)N=CN + ClCl ⇌ NC=NC(=O)CCCl + Cl", "type": "chlorination of a saturated carbon", "heat_of_reaction_kcal_per_mol": -28.3}
{"reaction": "CCC(=O)N=CN + C ⇌ CC + CC(=O)N=CN", "type": "exchange of groups with methane", "heat_of_reaction_kcal_per_mol": 2.9}
{"reaction": "CCC(=O)N=CN + C ⇌ CCC + NC=NC=O", "type": "exchange of groups with methane", "heat_of_reaction_kcal_per_mol": 10.1}
{"reaction": "CCC(=O)N=CN + [H][H] ⇌ CCC(=O)NCN", "type": "hydrogenation of the C=N bond", "heat_of_reaction_kcal_per_mol": -18.3}
{"reaction": "CCC=NC(=O)CC#N + ClCl ⇌ N#CCC(=O)N=CCCCl + Cl", "type": "chlorination of a saturated carbon", "heat_of_reaction_kcal_per_mol": -27.2}
{"reaction": "CCC=NC(=O)CC#N + ClCl ⇌ CC(Cl)C=NC(=O)CC#N + Cl", "type": "chlorination of a saturated carbon", "heat_of_reaction_kcal_per_mol": -27.1}
{"reaction": "CCC=NC(=O)CC#N + O ⇌ CCC=NC(=O)CC(N)=O", "type": "addition of water to the C≡N bond", "heat_of_reaction_kcal_per_mol": -20.7}
{"reaction": "CCC=NC(=O)CC#N + [H][H] ⇌ CCCNC(=O)CC#N", "type": "hydrogenation of the C=N bond", "heat_of_reaction_kcal_per_mol": -34.2}
{"reaction": "CCC=NC(=O)CC#N + C ⇌ CC + CC=NC(=O)CC#N", "type": "exchange of groups with methane", "heat_of_reaction_kcal_per_mol": 3.5}
{"reaction": "CCC=NC(=O)CO ⇌ CCC=NC(=O)C=O + [H][H]", "type": "loss of hydrogen from the alcohol", "heat_of_reaction_kcal_per_mol": 25.4}
{"reaction": "CCC=NC(=O)CO + [H][H] ⇌ CCCNC(=O)CO", "type": "hydrogenation of the C=N bond", "heat_of_reaction_kcal_per_mol": -32.0}
{"reaction": "CCC=NC(=O)CO + ClCl ⇌ CCC=NC(=O)C(O)Cl + Cl", "type": "chlorination of a saturated carbon", "heat_of_reaction_kcal_per_mol": -30.4}
{"reaction": "CCC=NC(=O)CO + C ⇌ CC + CC=NC(=O)CO", "type": "exchange of groups with methane", "heat_of_reaction_kcal_per_mol": 2.8}
{"reaction": "CCC=NC(=O)CO + ClCl ⇌ CC(Cl)C=NC(=O)CO + Cl", "type": "chlorination of a saturated carbon", "heat_of_reaction_kcal_per_mol": -28.1}
{"reaction": "CCC=NC(=O)CSC + OO ⇌ CCC=NC(=O)CS(C)=O + O", "type": "oxidation of the sulfur atom with hydrogen peroxide", "heat_of_reaction_kcal_per_mol": -52.2}
{"reaction": "CCC=NC(=O)CSC + ClCl ⇌ CSCC(=O)N=CC(C)Cl + Cl", "type": "chlorination of a saturated carbon", "heat_of_reaction_kcal_per_mol": -28.5}
{"reaction": "CCC=NC(=O)CSC + C ⇌ CCC=NC=O + CCSC", "type": "exchange of groups with methane", "heat_of_reaction_kcal_per_mol": 11.6}
{"reaction": "CCC=NC(=O)CSC + ClCl ⇌ CCC=NC(=O)CSCCl + Cl", "type": "chlorination of a saturated carbon", "heat_of_reaction_kcal_per_mol": -26.4}
{"reaction": "CCC=NC(=O)CSC + [H][H] ⇌ CCCNC(=O)CSC", "type": "hydrogenation of the C=N bond", "heat_of_reaction_kcal_per_mol": -33.3}
{"reaction": "COC(=O)C=NC(C)=O + [H][H] ⇌ COC(=O)CNC(C)=O", "type": "hydrogenation of the C=N bond", "heat_of_reaction_kcal_per_mol": -38.9}
{"reaction": "COC(=O)C=NC(C)=O + ClCl ⇌ COC(=O)C=NC(=O)CCl + Cl", "type": "chlorination of a saturated carbon", "heat_of_reaction_kcal_per_mol": -22.9}
{"reaction": "COC(=O)C=NC(C)=O + C ⇌ CC=NC(C)=O + COC=O", "type": "exchange of groups with methane", "heat_of_reaction_kcal_per_mol": 2.1}
{"reaction": "COC(=O)C=NC(C)=O + O ⇌ CC(=O)N=CC(=O)O + CO", "type": "hydrolysis of the C(=O)-O bond", "heat_of_reaction_kcal_per_mol": 4.9}
{"reaction": "COC(=O)C=NC(C)=O + C ⇌ C=NC(C)=O + COC(C)=O", "type": "exchange of groups with methane", "heat_of_reaction_kcal_per_mol": 2.0}
{"reaction": "COC(=O)C=NC(C)=O + ClCl ⇌ CC(=O)N=CC(=O)OCCl + Cl", "type": "chlorination of a saturated carbon", "heat_of_reaction_kcal_per_mol": -26.6}
{"reaction": "COC=NC(C)=O + ClCl ⇌ CC(=O)N=COCCl + Cl", "type": "chlorination of a saturated carbon", "heat_of_reaction_kcal_per_mol": -28.0}
{"reaction": "COC=NC(C)=O + ClCl ⇌ COC=NC(=O)CCl + Cl", "type": "chlorination of a saturated carbon", "heat_of_reaction_kcal_per_mol": -24.7}
{"reaction": "COC=NC(C)=O + C ⇌ CC + COC=NC=O", "type": "exchange of groups with methane", "heat_of_reaction_kcal_per_mol": 9.8}
{"reaction": "COC=NC(C)=O + [H][H] ⇌ COCNC(C)=O", "type": "hydrogenation of the C=N bond", "heat_of_reaction_kcal_per_mol": -22.6}
{"reaction": "CSC=NC(C)=O + OO ⇌ CC(=O)N=CS(C)=O + O", "type": "oxidation of the sulfur atom with hydrogen peroxide", "heat_of_reaction_kcal_per_mol": -41.9}
{"reaction": "CSC=NC(C)=O + C ⇌ CC + CSC=NC=O", "type": "exchange of groups with methane", "heat_of_reaction_kcal_per_mol": 10.4}
{"reaction": "CSC=NC(C)=O + ClCl ⇌ CSC=NC(=O)CCl + Cl", "type": "chlorination of a saturated carbon", "heat_of_reaction_kcal_per_mol": -24.2}
{"reaction": "CSC=NC(C)=O + [H][H] ⇌ CSCNC(C)=O", "type": "hydrogenation of the C=N bond", "heat_of_reaction_kcal_per_mol": -28.1}
{"reaction": "CSC=NC(C)=O + ClCl ⇌ CC(=O)N=CSCCl + Cl", "type": "chlorination of a saturated carbon", "heat_of_reaction_kcal_per_mol": -24.4}